A distorted molecule: calculated forces (meV/Å, ±9) and positions (Å); atoms in the order of the SMILES, hydrogens last

**CN(C)/C=C/C=C/C=C/c1ccc(C#N)cc1**

Energy above the relaxed shape: 348 meV

C1: force (12, -9, 12); at (4.257, 3.417, -3.076)
N2: force (-2, -35, -7); at (3.259, 3.549, -2.032)
C3: force (-3, 32, 10); at (2.381, 4.686, -2.177)
C4: force (23, 5, -3); at (2.708, 2.379, -1.570)
C5: force (-45, 10, 13); at (1.463, 2.201, -1.074)
C6: force (-39, -62, 36); at (1.044, 0.933, -0.538)
C7: force (-150, 112, 20); at (-0.179, 0.679, -0.022)
C8: force (2684, -396, -845); at (-0.569, -0.606, 0.496)
C9: force (-4773, 3822, 574); at (-1.715, -0.947, 1.007)
C10: force (385, -1636, 344); at (-2.246, -2.143, 1.545)
C11: force (13, 228, -64); at (-3.565, -2.250, 2.003)
C12: force (106, -29, -30); at (-4.061, -3.437, 2.517)
C13: force (-35, 28, 6); at (-3.233, -4.559, 2.585)
C14: force (30, 67, -30); at (-3.733, -5.793, 3.113)
N15: force (-26, -61, 26); at (-4.136, -6.791, 3.540)
C16: force (59, -49, 4); at (-1.911, -4.472, 2.135)
C17: force (-140, -337, 140); at (-1.429, -3.282, 1.626)
H18: force (-13, 12, -5); at (4.910, 2.577, -2.849)
H19: force (0, -5, -3); at (3.804, 3.251, -4.060)
H20: force (3, 8, -1); at (4.860, 4.321, -3.121)
H21: force (-7, -6, -5); at (1.603, 4.514, -2.931)
H22: force (3, 1, 1); at (2.970, 5.551, -2.473)
H23: force (0, -8, -3); at (1.900, 4.907, -1.226)
H24: force (5, 0, -4); at (3.388, 1.535, -1.591)
H25: force (3, -6, 0); at (0.751, 3.016, -1.061)
H26: force (10, -4, -1); at (1.769, 0.125, -0.559)
H27: force (-13, -15, 10); at (-0.915, 1.477, 0.009)
H28: force (336, 70, -142); at (0.181, -1.389, 0.455)
H29: force (1601, -1777, -46); at (-2.515, -0.062, 1.031)
H30: force (6, 23, -12); at (-4.210, -1.383, 1.951)
H31: force (-21, 14, 6); at (-5.081, -3.503, 2.864)
H32: force (-4, -13, 4); at (-1.272, -5.342, 2.192)
H33: force (-9, 16, -2); at (-0.404, -3.238, 1.287)